# Conformers of CCc1cc(Cl)c(/C=N\O)c(C#N)n1 (calculated, isolated molecules, atoms numbered as in the SMILES, hydrogens last, ±0.4 kJ/mol)

conformer: shape, energy above the lowest (kJ/mol)
1: C1-C2-C3-C4 -109°; C5-C7-C8-N9 121°; C8-N9-O10-H22 176°, 0.0
2: C1-C2-C3-C4 107°; C5-C7-C8-N9 122°; C8-N9-O10-H22 175°, 0.1